Geometry of C#CC#C[C@@H]1C[C@H](C)[C@@H](C(C)(C)C)[C@@H](/C=N/O)C[C@H](O)N1, C17H26N2O2 (calculated, gas phase, Å, at the energy minimum)

47
C#CC#C[C@@H]1C[C@H](C)[C@@H](C(C)(C)C)[C@@H](/C=N/O)C[C@H](O)N1 C17H26N2O2
H 1.540 0.035 -0.949
H 1.018 -3.232 0.958
C -1.363 3.897 -2.758
C 0.039 -3.275 0.484
H 2.127 1.503 2.074
C -2.624 5.583 -4.251
O -0.305 2.407 2.463
H 0.171 -3.534 -0.562
H -1.841 -2.024 -1.233
C -0.042 -0.633 0.353
H -0.854 0.085 0.459
H -1.913 -2.761 2.326
C -0.760 -1.981 0.677
H -3.142 6.277 -4.864
C -2.040 -2.053 -0.164
N -0.582 2.279 0.177
C -0.269 0.729 -1.785
H 2.768 -1.250 0.560
H 2.079 1.375 0.340
H -0.172 -2.063 -2.301
C -2.033 4.793 -3.552
H 0.036 0.781 -2.833
C -0.762 3.111 -2.060
H -2.575 -2.981 0.049
H -0.946 1.690 2.430
H 0.991 2.381 -1.238
O 3.703 -2.370 2.390
H 1.437 -2.280 -1.616
H -2.703 -1.220 0.075
H 0.942 3.328 1.218
C 1.465 1.273 1.237
N 2.551 -1.583 2.569
H -1.336 0.493 -1.769
H -0.371 -2.080 2.831
C 0.406 2.372 1.247
H -1.713 -1.011 2.387
H 1.191 -1.171 -2.955
H 3.866 -2.701 3.275
C 0.748 -1.549 -2.032
C -1.207 -1.949 2.146
C -0.079 2.142 -1.201
C 2.191 -1.061 1.465
H -1.168 3.101 0.239
H 0.525 -0.232 2.406
C 0.985 -0.179 1.420
C 0.534 -0.371 -1.080
H -0.510 -4.095 0.951

Rotational constants (GHz): 0.493, 0.166, 0.150